Calculated bond strengths (isolated molecules, 298.15 K, some bonds left out, from a machine-learned potential, ±0.6 kcal/mol)

**CC(=O)C1(P(C)C)CCCC([N+](=O)[O-])C1**

| bond | radicals formed | bond dissociation enthalpy (kcal/mol) |
| --- | --- | --- |
| C-P | CC(=O)[C]1CCCC([N+](=O)[O-])C1 + C[P]C | 61.7 |
| C-P | C[P]C1(C(C)=O)CCCC([N+](=O)[O-])C1 + methyl radical, [CH3] | 72.8 |
| C-C | acetyl radical, C[C]=O + CP(C)[C]1CCCC([N+](=O)[O-])C1 | 76.7 |
| C-C | methyl radical, [CH3] + CP(C)C1([C]=O)CCCC([N+](=O)[O-])C1 | 82.5 |
| C-H | CC(=O)C1(P(C)C)CCC[C]([N+](=O)[O-])C1 + hydrogen atom, [H] | 93.2 |
| C-H | [CH2]C(=O)C1(P(C)C)CCCC([N+](=O)[O-])C1 + hydrogen atom, [H] | 95.8 |
| C-H | [CH2]P(C)C1(C(C)=O)CCCC([N+](=O)[O-])C1 + hydrogen atom, [H] | 97.0 |
| C-H | CC(=O)C1(P(C)C)[CH]CCC([N+](=O)[O-])C1 + hydrogen atom, [H] | 97.8 |
| C-H | CC(=O)C1(P(C)C)C[CH]CC([N+](=O)[O-])C1 + hydrogen atom, [H] | 98.8 |
| C-H | CC(=O)C1(P(C)C)[CH]C([N+](=O)[O-])CCC1 + hydrogen atom, [H] | 99.3 |
| C-H | CC(=O)C1(P(C)C)CC[CH]C([N+](=O)[O-])C1 + hydrogen atom, [H] | 100.5 |

**CC(=O)c1cc(S)ccn1**

| bond | radicals formed | bond dissociation enthalpy (kcal/mol) |
| --- | --- | --- |
| S-H | CC(=O)c1cc([S])ccn1 + hydrogen atom, [H] | 85.0 |
| C-S | CC(=O)c1c[c]ccn1 + sulfanyl radical, [SH] | 88.0 |
| C-C | methyl radical, [CH3] + O=[C]c1cc(S)ccn1 | 88.9 |
| C-C | acetyl radical, C[C]=O + Sc1c[c]ncc1 | 94.1 |
| C-H | [CH2]C(=O)c1cc(S)ccn1 + hydrogen atom, [H] | 95.6 |
| C-H | CC(=O)c1cc(S)c[c]n1 + hydrogen atom, [H] | 108.0 |
| C-H | CC(=O)c1cc(S)[c]cn1 + hydrogen atom, [H] | 114.0 |
| C-H | CC(=O)c1[c]c(S)ccn1 + hydrogen atom, [H] | 115.1 |